Bond strengths, calculated (gas phase, 298.15 K, ±0.4 kcal/mol)

O=C=CC1CO1

bond,radicals formed,bond dissociation enthalpy (kcal/mol)
C-C,[CH]=C=O + [CH]1CO1,98.5
C-H,O=C=C[C]1CO1 + [H],99.0
C-H,O=C=[C]C1CO1 + [H],101.3
C-H,O=C=CC1[CH]O1 + [H],103.1

O=C=CC=O

bond,radicals formed,bond dissociation enthalpy (kcal/mol)
C-H,O=[C]C=C=O + [H],89.2
C-C,[CH]=C=O + [CH]=O,92.3
C-H,O=C=[C]C=O + [H],108.4

O=C=CCC(=O)O

bond,radicals formed,bond dissociation enthalpy (kcal/mol)
C-C,[CH2]C=C=O + O=[C]O,80.2
C-H,O=C=C[CH]C(=O)O + [H],80.6
C-C,[CH]=C=O + [CH2]C(=O)O,87.2
C-H,O=C=[C]CC(=O)O + [H],101.9
C-O,O=[C]CC=C=O + [OH],108.8
O-H,[O]C(=O)CC=C=O + [H],109.5

O=C=CCF

bond,radicals formed,bond dissociation enthalpy (kcal/mol)
C-H,O=C=C[CH]F + [H],93.9
C-C,[CH]=C=O + [CH2]F,94.7
C-F,[CH2]C=C=O + [F],101.8
C-H,O=C=[C]CF + [H],102.9